Distorted molecules: computed positions (Å), displacements from the relaxed shape (Å), forces (eV/Å, ±0.009) and work on the way back, half of force times distance (eV); atoms in the order of the SMILES, hydrogens last

O=C[C@@H](Cc1ccncc1)[C@H]1CO1:

atom x y z dx dy dz Fx Fy Fz work
O1 1.252 1.798 -1.293 -0.030 -0.039 -0.019 -0.127 -0.271 1.863 0.011
C2 1.118 1.682 -0.062 -0.036 0.010 0.024 0.094 -1.975 -4.256 0.063
C3 0.938 0.359 0.589 -0.029 0.038 0.022 3.077 -2.140 -1.310 0.100
C4 0.510 -0.794 -0.395 0.002 -0.036 0.018 -1.323 4.784 -0.839 0.095
C5 -0.951 -0.533 -0.738 -0.029 0.042 0.099 1.594 0.903 -4.648 0.234
C6 -1.308 0.112 -2.058 -0.044 0.052 -0.032 1.083 -1.351 3.000 0.107
C7 -2.626 0.273 -2.391 -0.018 0.061 -0.042 1.243 -3.078 6.288 0.237
N8 -3.614 -0.166 -1.551 0.000 0.048 0.031 0.330 -0.946 0.855 0.009
C9 -3.247 -0.842 -0.418 0.030 -0.023 0.021 -2.156 1.340 -1.984 0.069
C10 -1.960 -1.022 -0.023 0.006 -0.002 0.005 -0.016 -1.286 3.233 -0.009
C11 2.336 -0.107 1.230 0.053 -0.048 0.025 -2.395 1.720 1.550 0.085
C12 2.624 0.363 2.684 0.006 0.036 0.109 -1.649 -2.928 -4.538 0.305
O13 2.204 -1.043 2.268 0.005 -0.037 0.003 0.500 1.383 0.391 0.024
H14 1.165 2.549 0.475 -0.046 0.019 -0.133 0.081 2.315 2.052 0.116
H15 0.247 0.381 1.351 0.006 -0.054 -0.026 -1.460 0.309 1.918 0.038
H16 0.692 -1.673 0.065 0.070 0.053 -0.012 0.231 -2.966 1.489 0.079
H17 1.088 -0.707 -1.295 -0.073 0.035 -0.009 0.400 -0.041 -0.389 0.014
H18 -0.493 0.418 -2.676 0.005 -0.019 0.011 0.251 0.253 -0.352 0.004
H19 -2.924 0.695 -3.203 -0.033 -0.008 0.069 -1.760 2.599 -4.974 0.153
H20 -4.049 -1.245 0.198 0.050 -0.080 0.024 -0.031 0.229 -0.283 0.013
H21 -1.775 -1.527 0.967 -0.011 0.001 0.061 -0.131 0.401 -1.198 0.036
H22 3.080 -0.258 0.473 -0.016 -0.012 -0.037 0.667 -0.158 0.004 0.004
H23 1.836 0.922 3.099 -0.069 0.018 -0.050 -0.342 0.547 0.883 0.005
H24 3.641 0.411 2.825 -0.015 -0.011 -0.041 1.836 0.357 1.244 0.041

Sum of the work: 1.833 eV. Energy above the relaxed shape: 1.855 eV

C=C(C)COC(=O)OCc1cccs1:

atom x y z dx dy dz Fx Fy Fz work
C1 -0.379 -3.014 -3.437 0.000 0.000 0.000 -0.036 -0.007 0.198 0.000
C2 -0.304 -1.832 -2.825 0.000 0.000 0.000 0.351 0.769 -1.022 0.000
C3 0.071 -0.562 -3.525 0.000 0.000 0.000 0.132 -0.049 -0.426 0.000
C4 -0.625 -1.618 -1.419 0.023 0.097 -0.043 -0.721 -4.694 2.353 0.287
O5 0.491 -1.141 -0.702 0.000 0.000 0.000 0.704 0.815 -0.056 0.000
C6 0.281 -0.873 0.584 0.000 0.000 0.000 -0.178 -0.003 0.056 0.000
O7 -0.743 -1.071 1.187 0.000 0.000 0.000 0.060 0.041 -0.090 0.000
O8 1.404 -0.360 1.087 0.000 0.000 0.000 0.007 -0.036 -0.039 0.000
C9 1.296 0.076 2.459 0.000 0.000 0.000 -0.012 -0.018 0.009 0.000
C10 0.681 1.428 2.564 0.000 0.000 0.000 0.045 -0.029 -0.008 0.000
C11 -0.641 1.740 2.735 0.000 0.000 0.000 -0.058 -0.022 0.010 0.000
C12 -0.876 3.140 2.754 0.000 0.000 0.000 -0.007 0.000 -0.005 0.000
C13 0.273 3.862 2.594 0.000 0.000 0.000 0.003 0.026 0.009 0.000
S14 1.637 2.849 2.423 0.000 0.000 0.000 0.004 0.007 -0.012 0.000
H15 -0.645 -3.911 -2.894 0.000 0.000 0.000 -0.015 0.007 0.022 0.000
H16 -0.179 -3.111 -4.495 0.000 0.000 0.000 0.007 0.041 0.037 0.000
H17 -0.739 0.165 -3.461 0.000 0.000 0.000 -0.021 0.007 0.009 0.000
H18 0.946 -0.113 -3.057 0.000 0.000 0.000 0.007 0.000 0.004 0.000
H19 0.291 -0.745 -4.575 0.000 0.000 0.000 0.019 0.069 -0.018 0.000
H20 -1.502 -1.055 -1.221 0.000 0.000 0.000 -0.626 1.003 -0.035 0.000
H21 -0.873 -2.684 -0.934 0.000 0.000 0.000 0.309 2.057 -1.000 0.000
H22 2.321 0.074 2.818 0.000 0.000 0.000 -0.003 -0.003 0.000 0.000
H23 0.708 -0.650 3.015 0.000 0.000 0.000 0.002 0.007 0.002 0.000
H24 -1.407 0.985 2.826 0.000 0.000 0.000 0.023 0.015 0.001 0.000
H25 -1.848 3.591 2.882 0.000 0.000 0.000 0.005 -0.003 -0.003 0.000
H26 0.388 4.933 2.573 0.000 0.000 0.000 -0.002 -0.007 0.002 0.000

Sum of the work: 0.287 eV. Energy above the relaxed shape: 0.309 eV